Computed bond dissociation enthalpies (gas phase, 298.15 K, ±2 kJ/mol):

CC(=O)Oc1c[nH]c2cc(Cl)ccc12:

{"bond": "C-C", "radicals_formed": "[CH3] (methyl radical) + O=[C]Oc1c[nH]c2cc(Cl)ccc12", "bond_dissociation_enthalpy_kj_per_mol": 398.5}
{"bond": "C-O", "radicals_formed": "C[C]=O (acetyl radical) + [O]c1c[nH]c2cc(Cl)ccc12", "bond_dissociation_enthalpy_kj_per_mol": 282.5}
{"bond": "C-O", "radicals_formed": "CC([O])=O + Clc1ccc2[c]c[nH]c2c1", "bond_dissociation_enthalpy_kj_per_mol": 439.0}
{"bond": "C-Cl", "radicals_formed": "CC(=O)Oc1c[nH]c2c[c]ccc12 + [Cl] (chlorine atom)", "bond_dissociation_enthalpy_kj_per_mol": 406.5}
{"bond": "C-H", "radicals_formed": "[CH2]C(=O)Oc1c[nH]c2cc(Cl)ccc12 + [H] (hydrogen atom)", "bond_dissociation_enthalpy_kj_per_mol": 409.6}
{"bond": "C-H", "radicals_formed": "CC(=O)Oc1[c][nH]c2cc(Cl)ccc12 + [H] (hydrogen atom)", "bond_dissociation_enthalpy_kj_per_mol": 502.7}
{"bond": "N-H", "radicals_formed": "CC(=O)OC1=C[N]c2cc(Cl)ccc21 + [H] (hydrogen atom)", "bond_dissociation_enthalpy_kj_per_mol": 371.1}
{"bond": "C-H", "radicals_formed": "CC(=O)Oc1c[nH]c2[c]c(Cl)ccc12 + [H] (hydrogen atom)", "bond_dissociation_enthalpy_kj_per_mol": 483.2}
{"bond": "C-H", "radicals_formed": "CC(=O)Oc1c[nH]c2cc(Cl)[c]cc12 + [H] (hydrogen atom)", "bond_dissociation_enthalpy_kj_per_mol": 480.7}
{"bond": "C-H", "radicals_formed": "CC(=O)Oc1c[nH]c2cc(Cl)c[c]c12 + [H] (hydrogen atom)", "bond_dissociation_enthalpy_kj_per_mol": 477.2}

CC(=O)Oc1c[nH]c2cc(N(C)C)ccc12:

{"bond": "C-C", "radicals_formed": "[CH3] (methyl radical) + CN(C)c1ccc2c(O[C]=O)c[nH]c2c1", "bond_dissociation_enthalpy_kj_per_mol": 395.9}
{"bond": "C-O", "radicals_formed": "C[C]=O (acetyl radical) + CN(C)c1ccc2c([O])c[nH]c2c1", "bond_dissociation_enthalpy_kj_per_mol": 275.2}
{"bond": "C-O", "radicals_formed": "CC([O])=O + CN(C)c1ccc2[c]c[nH]c2c1", "bond_dissociation_enthalpy_kj_per_mol": 438.9}
{"bond": "C-N", "radicals_formed": "CC(=O)Oc1c[nH]c2c[c]ccc12 + C[N]C", "bond_dissociation_enthalpy_kj_per_mol": 392.7}
{"bond": "C-N", "radicals_formed": "C[N]c1ccc2c(OC(C)=O)c[nH]c2c1 + [CH3] (methyl radical)", "bond_dissociation_enthalpy_kj_per_mol": 280.8}
{"bond": "C-H", "radicals_formed": "[CH2]C(=O)Oc1c[nH]c2cc(N(C)C)ccc12 + [H] (hydrogen atom)", "bond_dissociation_enthalpy_kj_per_mol": 410.4}
{"bond": "C-H", "radicals_formed": "CC(=O)Oc1[c][nH]c2cc(N(C)C)ccc12 + [H] (hydrogen atom)", "bond_dissociation_enthalpy_kj_per_mol": 499.1}
{"bond": "N-H", "radicals_formed": "CC(=O)OC1=C[N]c2cc(N(C)C)ccc21 + [H] (hydrogen atom)", "bond_dissociation_enthalpy_kj_per_mol": 355.5}
{"bond": "C-H", "radicals_formed": "CC(=O)Oc1c[nH]c2[c]c(N(C)C)ccc12 + [H] (hydrogen atom)", "bond_dissociation_enthalpy_kj_per_mol": 473.0}
{"bond": "C-H", "radicals_formed": "[CH2]N(C)c1ccc2c(OC(C)=O)c[nH]c2c1 + [H] (hydrogen atom)", "bond_dissociation_enthalpy_kj_per_mol": 377.3}
{"bond": "C-H", "radicals_formed": "CC(=O)Oc1c[nH]c2cc(N(C)C)[c]cc12 + [H] (hydrogen atom)", "bond_dissociation_enthalpy_kj_per_mol": 467.1}
{"bond": "C-H", "radicals_formed": "CC(=O)Oc1c[nH]c2cc(N(C)C)c[c]c12 + [H] (hydrogen atom)", "bond_dissociation_enthalpy_kj_per_mol": 474.6}

CC(=O)Oc1c[nH]c2cc(N)ccc12:

{"bond": "C-C", "radicals_formed": "[CH3] (methyl radical) + Nc1ccc2c(O[C]=O)c[nH]c2c1", "bond_dissociation_enthalpy_kj_per_mol": 395.3}
{"bond": "C-O", "radicals_formed": "C[C]=O (acetyl radical) + Nc1ccc2c([O])c[nH]c2c1", "bond_dissociation_enthalpy_kj_per_mol": 275.0}
{"bond": "C-O", "radicals_formed": "CC([O])=O + Nc1ccc2[c]c[nH]c2c1", "bond_dissociation_enthalpy_kj_per_mol": 438.8}
{"bond": "C-N", "radicals_formed": "CC(=O)Oc1c[nH]c2c[c]ccc12 + [NH2] (amino radical)", "bond_dissociation_enthalpy_kj_per_mol": 432.2}
{"bond": "C-H", "radicals_formed": "[CH2]C(=O)Oc1c[nH]c2cc(N)ccc12 + [H] (hydrogen atom)", "bond_dissociation_enthalpy_kj_per_mol": 409.1}
{"bond": "C-H", "radicals_formed": "CC(=O)Oc1[c][nH]c2cc(N)ccc12 + [H] (hydrogen atom)", "bond_dissociation_enthalpy_kj_per_mol": 502.5}
{"bond": "N-H", "radicals_formed": "CC(=O)OC1=C[N]c2cc(N)ccc21 + [H] (hydrogen atom)", "bond_dissociation_enthalpy_kj_per_mol": 357.6}
{"bond": "C-H", "radicals_formed": "CC(=O)Oc1c[nH]c2[c]c(N)ccc12 + [H] (hydrogen atom)", "bond_dissociation_enthalpy_kj_per_mol": 479.1}
{"bond": "N-H", "radicals_formed": "CC(=O)Oc1c[nH]c2cc([NH])ccc12 + [H] (hydrogen atom)", "bond_dissociation_enthalpy_kj_per_mol": 366.6}
{"bond": "C-H", "radicals_formed": "CC(=O)Oc1c[nH]c2cc(N)[c]cc12 + [H] (hydrogen atom)", "bond_dissociation_enthalpy_kj_per_mol": 475.6}
{"bond": "C-H", "radicals_formed": "CC(=O)Oc1c[nH]c2cc(N)c[c]c12 + [H] (hydrogen atom)", "bond_dissociation_enthalpy_kj_per_mol": 475.8}

CC(=O)Oc1c[nH]c2cc(O)ccc12:

{"bond": "C-C", "radicals_formed": "[CH3] (methyl radical) + O=[C]Oc1c[nH]c2cc(O)ccc12", "bond_dissociation_enthalpy_kj_per_mol": 396.1}
{"bond": "C-O", "radicals_formed": "C[C]=O (acetyl radical) + [O]c1c[nH]c2cc(O)ccc12", "bond_dissociation_enthalpy_kj_per_mol": 276.6}
{"bond": "C-O", "radicals_formed": "CC([O])=O + Oc1ccc2[c]c[nH]c2c1", "bond_dissociation_enthalpy_kj_per_mol": 438.8}
{"bond": "C-O", "radicals_formed": "CC(=O)Oc1c[nH]c2c[c]ccc12 + [OH] (hydroxyl radical)", "bond_dissociation_enthalpy_kj_per_mol": 464.2}
{"bond": "C-H", "radicals_formed": "[CH2]C(=O)Oc1c[nH]c2cc(O)ccc12 + [H] (hydrogen atom)", "bond_dissociation_enthalpy_kj_per_mol": 410.5}
{"bond": "C-H", "radicals_formed": "CC(=O)Oc1[c][nH]c2cc(O)ccc12 + [H] (hydrogen atom)", "bond_dissociation_enthalpy_kj_per_mol": 502.8}
{"bond": "N-H", "radicals_formed": "CC(=O)OC1=C[N]c2cc(O)ccc21 + [H] (hydrogen atom)", "bond_dissociation_enthalpy_kj_per_mol": 363.6}
{"bond": "C-H", "radicals_formed": "CC(=O)Oc1c[nH]c2[c]c(O)ccc12 + [H] (hydrogen atom)", "bond_dissociation_enthalpy_kj_per_mol": 480.6}
{"bond": "O-H", "radicals_formed": "CC(=O)Oc1c[nH]c2cc([O])ccc12 + [H] (hydrogen atom)", "bond_dissociation_enthalpy_kj_per_mol": 345.6}
{"bond": "C-H", "radicals_formed": "CC(=O)Oc1c[nH]c2cc(O)[c]cc12 + [H] (hydrogen atom)", "bond_dissociation_enthalpy_kj_per_mol": 475.7}
{"bond": "C-H", "radicals_formed": "CC(=O)Oc1c[nH]c2cc(O)c[c]c12 + [H] (hydrogen atom)", "bond_dissociation_enthalpy_kj_per_mol": 476.6}